## Enthalpies of homolysis (computed, isolated molecules, 298.15 K, some bonds left out, from a machine-learned potential, ±0.02 eV)

### NC1CSc2c[nH]cc21

| bond | radicals formed | enthalpy of homolysis (eV) |
| --- | --- | --- |
| C-N | [NH2] + [CH]1CSc2c[nH]cc21 | 3.214 |
| C-H | N[C]1CSc2c[nH]cc21 + [H] | 3.617 |
| N-H | NC1CSC2=C[N]C=C21 + [H] | 3.902 |
| C-H | NC1[CH]Sc2c[nH]cc21 + [H] | 3.952 |
| N-H | [NH]C1CSc2c[nH]cc21 + [H] | 4.343 |
| C-H | NC1CSc2c[nH][c]c21 + [H] | 5.160 |
| C-H | NC1CSc2[c][nH]cc21 + [H] | 5.209 |

### NC1NCCC1(Cl)CO

| bond | radicals formed | enthalpy of homolysis (eV) |
| --- | --- | --- |
| C-Cl | NC1NCC[C]1CO + [Cl] | 3.664 |
| C-C | NC1NCC[C]1Cl + [CH2]O | 3.797 |
| C-H | NC1N[CH]CC1(Cl)CO + [H] | 4.044 |
| N-H | NC1[N]CCC1(Cl)CO + [H] | 4.062 |
| C-H | NC1NCCC1(Cl)[CH]O + [H] | 4.115 |
| C-O | [CH2]C1(Cl)CCNC1N + [OH] | 4.151 |
| C-H | NC1NC[CH]C1(Cl)CO + [H] | 4.246 |
| N-H | [NH]C1NCCC1(Cl)CO + [H] | 4.367 |
| O-H | NC1NCCC1(Cl)C[O] + [H] | 4.670 |

### NC1NCCCC1Cl

| bond | radicals formed | enthalpy of homolysis (eV) |
| --- | --- | --- |
| C-Cl | NC1[CH]CCCN1 + [Cl] | 3.836 |
| C-H | NC1N[CH]CCC1Cl + [H] | 4.009 |
| N-H | NC1[N]CCCC1Cl + [H] | 4.228 |
| C-H | NC1NCCC[C]1Cl + [H] | 4.288 |
| C-H | NC1NCC[CH]C1Cl + [H] | 4.337 |
| C-H | NC1NC[CH]CC1Cl + [H] | 4.358 |
| N-H | [NH]C1NCCCC1Cl + [H] | 4.485 |

### NC1OC(C=NO)CS1

| bond | radicals formed | enthalpy of homolysis (eV) |
| --- | --- | --- |
| N-O | [N]=CC1CSC(N)O1 + [OH] | 2.721 |
| C-H | NC1O[C](C=NO)CS1 + [H] | 3.474 |
| O-H | NC1OC(C=N[O])CS1 + [H] | 3.676 |
| C-N | [NH2] + ON=CC1CS[CH]O1 | 3.711 |
| C-H | N[C]1OC(C=NO)CS1 + [H] | 4.024 |
| C-C | NC1O[CH]CS1 + [CH]=NO | 4.025 |
| C-H | NC1OC(C=NO)[CH]S1 + [H] | 4.057 |
| N-H | [NH]C1OC(C=NO)CS1 + [H] | 4.381 |
| C-H | NC1OC([C]=NO)CS1 + [H] | 4.622 |